## Bonds broken and formed, computed (gas phase, 298.15 K, bond dissociation enthalpies in kcal/mol, ±0.7 kcal/mol)

O=C(CCO)Nc1ccccc1 + F -> O=C(F)CCO + Nc1ccccc1
Broken: C-N in O=C(CCO)Nc1ccccc1 84.8, F-H in F 136.3
Formed: C-F in O=C(F)CCO 122.0, N-H in Nc1ccccc1 90.9
ΔH = 221.1 - 212.9 = 8.2 kcal/mol

O=C(CCc1ccccc1)Nc1cccc(Cl)c1 + [H][H] -> O=CCCc1ccccc1 + Nc1cccc(Cl)c1
Broken: C-N in O=C(CCc1ccccc1)Nc1cccc(Cl)c1 85.7, H-H in [H][H] 104.1
Formed: C-H in O=CCCc1ccccc1 89.1, N-H in Nc1cccc(Cl)c1 91.8
ΔH = 189.8 - 180.9 = 8.9 kcal/mol

O=C(CCc1ccccc1)Nc1cccc(S)c1 + N -> Nc1ccccc1 + CCC(=O)Nc1cccc(S)c1
Broken: C-C in O=C(CCc1ccccc1)Nc1cccc(S)c1 104.8, N-H in N 107.2
Formed: C-N in Nc1ccccc1 103.9, C-H in CCC(=O)Nc1cccc(S)c1 101.9
ΔH = 212.0 - 205.8 = 6.2 kcal/mol